**Computed bond lengths and angles of C=CC/C=N\C(=O)CCO (gas phase, atoms numbered as in the SMILES, hydrogens last)**

| bond | length (Å) |
| --- | --- |
| C1=C2 | 1.331 |
| C2-C3 | 1.504 |
| C3-C4 | 1.505 |
| C4=N5 | 1.270 |
| N5-C6 | 1.399 |
| C6=O7 | 1.214 |
| C6-C8 | 1.507 |
| C8-C9 | 1.517 |
| C9-O10 | 1.414 |

| angle | value (degrees) |
| --- | --- |
| C1-C2-C3 | 123.8 |
| C2-C3-C4 | 109.4 |
| C3-C4-N5 | 126.6 |
| C4-N5-C6 | 120.6 |
| N5-C6-O7 | 121.9 |
| N5-C6-C8 | 114.5 |
| O7-C6-C8 | 123.5 |
| C6-C8-C9 | 112.0 |
| C8-C9-O10 | 111.9 |